Calculated conformers (isolated molecules, atoms numbered as in the SMILES, hydrogens last, from a machine-learned potential, ±0.004 eV):

COC(=O)C[C@@H](CO)c1ccc(OC)cc1:

conformer: shape | energy above the lowest (eV)
1: C1-O2-C3-O4 0°; O2-C3-C5-C6 99°; C3-C5-C6-C7 51°; C5-C6-C7-O8 45°; C6-C7-O8-H25 -80°; hydrogen bond O8-H···O4 2.06 Å | 0.000
2: C1-O2-C3-O4 -1°; O2-C3-C5-C6 -167°; C3-C5-C6-C7 78°; C5-C6-C7-O8 -48°; C6-C7-O8-H25 -46°; hydrogen bond O8-H···O4 2.20 Å | 0.007
3: C1-O2-C3-O4 -2°; O2-C3-C5-C6 -53°; C3-C5-C6-C7 -177°; C5-C6-C7-O8 -177°; C6-C7-O8-H25 -56° | 0.037
4: C1-O2-C3-O4 -2°; O2-C3-C5-C6 -55°; C3-C5-C6-C7 -177°; C5-C6-C7-O8 -176°; C6-C7-O8-H25 -56° | 0.037
5: C1-O2-C3-O4 0°; O2-C3-C5-C6 139°; C3-C5-C6-C7 169°; C5-C6-C7-O8 -59°; C6-C7-O8-H25 -67° | 0.041

COC(=O)C[C@@H](CO)c1cccs1:

1: C1-O2-C3-O4 -3°; O2-C3-C5-C6 -116°; C3-C5-C6-C7 -55°; C5-C6-C7-O8 -44°; C6-C7-O8-H22 82°; hydrogen bond O8-H···O4 2.12 Å | 0.000
2: C1-O2-C3-O4 1°; O2-C3-C5-C6 -173°; C3-C5-C6-C7 72°; C5-C6-C7-O8 59°; C6-C7-O8-H22 71° | 0.017
3: C1-O2-C3-O4 0°; O2-C3-C5-C6 136°; C3-C5-C6-C7 176°; C5-C6-C7-O8 62°; C6-C7-O8-H22 60° | 0.020
4: C1-O2-C3-O4 -1°; O2-C3-C5-C6 143°; C3-C5-C6-C7 171°; C5-C6-C7-O8 -176°; C6-C7-O8-H22 -56° | 0.023
5: C1-O2-C3-O4 3°; O2-C3-C5-C6 85°; C3-C5-C6-C7 64°; C5-C6-C7-O8 -70°; C6-C7-O8-H22 79°; hydrogen bond O8-H···O4 2.07 Å | 0.036